Distorted molecules: calculated positions (pm) and forces (nN, ±0.014); atoms in the order of the SMILES, hydrogens last

C[Si](C)(C)/C=C\OC[Si](C)(C)C:

Energy above the relaxed shape: 250 zJ

{"atoms": ["C", "Si", "C", "C", "C", "C", "O", "C", "Si", "C", "C", "C", "H", "H", "H", "H", "H", "H", "H", "H", "H", "H", "H", "H", "H", "H", "H", "H", "H", "H", "H", "H", "H", "H"],
 "positions": [[126.4, 197.3, 183.5], [240.7, 66.9, 113.7], [244.2, 81.7, -72.5], [413.1, 90.9, 181.9], [181.9, -102.1, 165.0], [65.8, -155.8, 126.2], [-18.8, -89.6, 42.7], [-122.6, -154.3, -16.1], [-234.5, -55.7, -116.2], [-396.7, -142.2, -149.2], [-132.5, -47.0, -272.0], [-262.6, 114.6, -46.3], [154.4, 297.2, 149.5], [23.8, 178.1, 152.1], [128.6, 197.1, 292.6], [282.9, 178.9, -103.4], [143.6, 70.4, -112.9], [307.0, 4.5, -117.1], [481.5, 15.2, 143.1], [413.8, 83.9, 290.8], [452.7, 188.8, 154.5], [241.0, -164.3, 231.3], [30.8, -253.9, 157.0], [-199.3, -173.6, 102.3], [-116.9, -257.9, -29.3], [-456.9, -150.3, -58.6], [-381.0, -242.9, -188.2], [-455.2, -87.1, -222.9], [-115.1, -146.5, -313.2], [-35.3, -1.6, -252.4], [-182.6, 12.6, -348.3], [-167.7, 160.8, -18.7], [-325.3, 111.1, 42.9], [-311.7, 179.3, -119.2]],
 "forces": [[0.02, 0.009, 0.012], [0.083, 0.164, -0.067], [-0.058, -0.041, 0.02], [-0.013, -0.047, -0.02], [-0.204, -0.004, -0.058], [0.013, -0.491, -0.229], [3.601, 2.084, -0.84], [-5.484, -1.293, 9.99], [-0.541, 1.373, -2.414], [0.186, -0.236, 0.334], [-0.585, 0.613, -0.77], [0.052, -0.167, 0.251], [0.005, -0.043, 0.002], [-0.028, 0.005, -0.01], [-0.008, -0.007, -0.001], [0.001, 0.002, 0.01], [0.038, 0.014, -0.005], [0.024, -0.005, -0.016], [-0.004, 0.016, 0.008], [0.003, -0.001, 0.014], [-0.009, -0.003, 0.003], [-0.092, 0.046, 0.072], [-0.115, -0.033, -0.038], [1.331, 0.494, -4.55], [1.481, -2.515, -1.485], [0.013, -0.016, -0.004], [-0.016, -0.001, -0.002], [0.103, 0.079, -0.022], [-0.042, -0.009, 0.058], [0.006, 0.021, 0.055], [0.183, 0.031, -0.272], [0.02, 0.026, -0.005], [0.025, 0.018, 0.011], [0.014, -0.085, -0.035]]}

Bond to hydrogen, length, relaxed length, force on H away from its neighbour:
C1–H13 109.2 109.2 -0.039
C1–H14 109.0 109.0 0.028
C1–H15 109.1 109.1 -0.001
C3–H16 109.1 109.1 -0.001
C3–H17 109.0 109.0 -0.035
C3–H18 109.1 109.1 0.024
C4–H19 109.2 109.2 -0.016
C4–H20 109.1 109.1 0.014
C4–H21 109.1 109.1 -0.007
C5–H22 108.4 108.4 -0.033
C6–H23 108.6 108.6 0.056
C8–H24 142.4 109.6 -4.567
C8–H25 104.6 109.7 2.759
C10–H26 109.1 109.1 -0.009
C10–H27 109.1 109.1 -0.001
C10–H28 109.0 109.0 0.000
C11–H29 109.1 109.1 -0.020
C11–H30 109.1 109.1 0.024
C11–H31 109.0 109.0 0.123
C12–H32 109.1 109.1 0.027
C12–H33 109.1 109.1 -0.006
C12–H34 109.1 109.1 -0.033

C#CCCOC(=O)OCC=C:

Energy above the relaxed shape: 82 zJ

{"atoms": ["C", "C", "C", "C", "O", "C", "O", "O", "C", "C", "C", "H", "H", "H", "H", "H", "H", "H", "H", "H", "H"],
 "positions": [[-369.0, -66.3, -356.9], [-317.9, -41.8, -249.8], [-254.8, -11.8, -125.2], [-124.3, 73.5, -153.9], [-68.7, 117.5, -24.2], [11.3, 22.1, 28.9], [27.0, -85.7, -12.9], [56.8, 74.2, 145.2], [140.6, -19.8, 222.5], [280.7, -21.5, 158.1], [388.8, 16.6, 231.9], [-417.2, -86.7, -443.8], [-318.1, 43.5, -57.8], [-222.1, -104.0, -72.7], [-53.3, 17.1, -207.6], [-154.8, 167.0, -200.4], [96.5, -115.8, 220.2], [143.1, 22.3, 319.7], [289.0, -58.0, 62.3], [486.8, 6.7, 186.4], [377.2, 57.2, 333.9]],
 "forces": [[1.898, 0.937, 3.83], [-1.429, -0.714, -2.022], [3.659, 0.071, 0.859], [-3.375, 1.15, 3.518], [0.481, -1.448, -2.034], [-2.149, 5.686, 3.308], [1.409, -4.401, -1.678], [0.426, -1.646, -0.134], [2.095, 2.338, -3.793], [-0.088, 1.68, 6.706], [-2.023, -0.541, -1.359], [-1.488, -0.686, -2.956], [-0.44, 0.422, 0.163], [-0.443, 0.716, -0.582], [1.192, -0.694, -1.038], [0.432, -0.279, -0.37], [-0.889, -1.551, 0.05], [0.08, 0.402, 1.323], [0.294, -1.226, -3.172], [0.032, 0.365, 0.512], [0.325, -0.585, -1.132]]}

Bond to hydrogen, length, relaxed length, force on H away from its neighbour:
C1–H12 101.4 106.2 3.377
C3–H13 107.7 109.0 0.577
C3–H14 111.0 108.9 -1.000
C4–H15 105.4 108.7 1.703
C4–H16 108.8 108.6 -0.203
C9–H17 105.7 108.9 1.779
C9–H18 106.0 108.6 1.375
C10–H19 102.9 108.2 3.413
C11–H20 108.5 108.1 -0.219
C11–H21 110.4 108.2 -1.295

C=CCC#CCN:

Energy above the relaxed shape: 391 zJ

{"atoms": ["C", "C", "C", "C", "C", "C", "N", "H", "H", "H", "H", "H", "H", "H", "H", "H"],
 "positions": [[-243.6, -4.1, -33.9], [-197.8, -61.7, -143.7], [-52.4, -60.1, -177.7], [29.7, -5.7, -86.5], [113.4, 44.6, 14.9], [197.2, 94.3, 117.8], [210.6, 15.0, 234.9], [-188.7, 45.4, 43.6], [-354.2, -3.7, -13.0], [-262.6, -96.9, -206.9], [-22.7, -162.7, -192.4], [-29.1, -7.8, -266.9], [167.1, 191.8, 139.2], [297.5, 114.0, 66.8], [238.8, -80.0, 211.6], [111.9, 3.6, 278.2]],
 "forces": [[-3.959, 0.208, 1.409], [5.124, 4.393, 5.437], [-3.825, -3.659, -3.759], [15.848, 9.668, 19.511], [-13.007, -7.814, -15.117], [4.393, 0.462, -2.438], [-3.329, -1.536, 3.249], [1.077, -0.013, -0.106], [1.893, -0.212, -0.656], [-5.2, -3.532, -5.773], [0.362, -1.009, -0.663], [-0.575, 0.501, -2.421], [-1.079, 2.579, 1.394], [-1.272, -0.828, 1.477], [-0.074, 0.439, -0.097], [3.621, 0.352, -1.448]]}

Bond to hydrogen, length, relaxed length, force on H away from its neighbour:
C1–H8 107.1 108.0 0.469
C1–H9 112.6 108.0 -1.983
C2–H10 97.1 108.3 8.506
C3–H11 107.8 109.3 1.150
C3–H12 106.0 109.3 2.158
C6–H13 104.3 108.9 3.009
C6–H14 114.2 108.9 -1.919
N7–H15 101.8 101.1 -0.408
N7–H16 108.4 101.2 -3.913

COc1ccc(C(=O)CCC(=O)C#N)cc1:

Energy above the relaxed shape: 61 zJ

{"atoms": ["C", "O", "C", "C", "C", "C", "C", "O", "C", "C", "C", "O", "C", "N", "C", "C", "H", "H", "H", "H", "H", "H", "H", "H", "H", "H", "H"],
 "positions": [[-293.4, 419.0, 56.4], [-224.2, 360.7, -52.8], [-160.3, 243.7, -31.1], [-153.9, 180.6, 94.6], [-83.0, 62.7, 105.0], [-16.6, 2.1, 0.1], [57.4, -124.7, 19.7], [61.3, -177.1, 129.3], [123.1, -184.4, -102.0], [186.8, -321.7, -60.3], [297.4, -301.5, 38.0], [366.6, -197.6, 45.9], [327.7, -415.8, 122.6], [349.9, -509.3, 189.1], [-26.4, 65.2, -125.0], [-95.4, 185.0, -142.5], [-368.8, 354.5, 99.1], [-338.3, 509.5, 18.3], [-223.7, 450.2, 133.2], [-201.4, 220.9, 182.2], [-77.7, 12.9, 206.2], [47.8, -202.9, -178.5], [197.3, -117.3, -137.7], [112.6, -388.6, -17.3], [231.6, -372.0, -151.4], [25.4, 28.4, -207.4], [-98.5, 234.6, -232.2]],
 "forces": [[0.631, 0.731, -0.15], [-0.201, -0.306, -0.245], [0.388, -0.563, 0.09], [0.069, 0.329, -1.345], [0.105, -1.583, 3.763], [-0.388, 0.621, -1.315], [-0.946, 1.079, 0.257], [0.397, -0.513, -0.112], [-0.12, -3.511, 1.57], [0.099, 1.087, -2.265], [2.561, 4.176, -0.179], [-2.602, -3.968, -0.233], [0.644, -1.909, 1.705], [-0.386, 1.58, -1.193], [-0.898, 1.733, 1.563], [-0.269, -1.674, 4.726], [-0.292, -0.465, -0.055], [-0.376, 0.047, -0.328], [0.349, -0.199, 0.47], [-0.122, 0.193, 0.036], [-0.038, 0.919, -2.087], [0.1, 0.231, -0.121], [1.046, 0.854, -0.723], [-0.066, 0.01, -0.105], [-0.732, 0.73, 1.571], [1.147, -1.165, -2.065], [-0.096, 1.535, -3.23]]}

Bond to hydrogen, length, relaxed length, force on H away from its neighbour:
C1–H17 108.0 109.1 0.460
C1–H18 108.0 108.4 0.311
C1–H19 108.3 109.1 0.501
C4–H20 107.5 107.8 0.156
C5–H21 112.9 108.1 -2.278
C9–H22 108.9 109.1 -0.023
C9–H23 106.2 109.1 1.513
C10–H24 108.8 108.9 -0.003
C10–H25 113.3 109.3 -1.877
C15–H26 104.1 108.1 2.618
C16–H27 102.5 108.0 3.571